**Bond lengths and angles (calculated, isolated molecules, atoms numbered as in the SMILES, hydrogens last)**

**COc1ccc(C[C@@H](C=O)OC)cc1**

bond: length (Å)
C1-O2: 1.413
O2-C3: 1.361
C3:C4: 1.395
C4:C5: 1.384
C5:C6: 1.398
C6-C7: 1.503
C7-C8: 1.528
C8-C9: 1.517
C9=O10: 1.205
C8-O11: 1.408
O11-C12: 1.414
C6:C13: 1.389
C13:C14: 1.395
C14:C3: 1.391

angle: value (degrees)
C1-O2-C3: 116.9
O2-C3-C4: 115.8
O2-C3-C14: 124.5
C4-C3-C14: 119.7
C3-C4-C5: 119.9
C4-C5-C6: 121.2
C5-C6-C7: 120.4
C5-C6-C13: 118.1
C7-C6-C13: 121.5
C6-C7-C8: 112.3
C7-C8-C9: 109.0
C7-C8-O11: 108.2
C9-C8-O11: 110.3
C8-C9-O10: 123.7

**COc1ccc(C[C@@H](C=O)[S@@](C)=O)cc1**

bond: length (Å)
C1-O2: 1.414
O2-C3: 1.359
C3:C4: 1.397
C4:C5: 1.383
C5:C6: 1.398
C6-C7: 1.504
C7-C8: 1.534
C8-C9: 1.502
C9=O10: 1.209
C8-S11: 1.836
S11-C12: 1.798
S11=O13: 1.485
C6:C14: 1.389
C14:C15: 1.395
C15:C3: 1.391

angle: value (degrees)
C1-O2-C3: 116.8
O2-C3-C4: 115.7
O2-C3-C15: 124.5
C4-C3-C15: 119.8
C3-C4-C5: 120.0
C4-C5-C6: 121.1
C5-C6-C7: 120.7
C5-C6-C14: 118.3
C7-C6-C14: 121.0
C6-C7-C8: 112.9
C7-C8-C9: 111.0
C7-C8-S11: 107.4
C9-C8-S11: 110.2
C8-C9-O10: 123.4